Conformers of C=C[C@H](C)OC/C=C/OC (calculated, isolated molecules, atoms numbered as in the SMILES, hydrogens last, ±0.004 eV)

conformer	shape	relative energy (eV)
1	C1-C2-C3-C4 -118°; C2-C3-O5-C6 -68°; C3-O5-C6-C7 -70°; O5-C6-C7-C8 117°; C7-C8-O9-C10 0°	0.000
2	C1-C2-C3-C4 -120°; C2-C3-O5-C6 -69°; C3-O5-C6-C7 -175°; O5-C6-C7-C8 -115°; C7-C8-O9-C10 -1°	0.032
3	C1-C2-C3-C4 109°; C2-C3-O5-C6 -81°; C3-O5-C6-C7 -75°; O5-C6-C7-C8 116°; C7-C8-O9-C10 0°	0.035
4	C1-C2-C3-C4 -122°; C2-C3-O5-C6 -74°; C3-O5-C6-C7 -81°; O5-C6-C7-C8 -12°; C7-C8-O9-C10 1°	0.082
5	C1-C2-C3-C4 108°; C2-C3-O5-C6 -81°; C3-O5-C6-C7 171°; O5-C6-C7-C8 -3°; C7-C8-O9-C10 0°	0.089